Computed isomers (gas phase, 298.15 K, ±0.3 kcal/mol):

C2H4ClFN2O

isomer: enthalpy above the lowest of these (kcal/mol)
O=C(NCl)NCF: 0.0
O=C(NF)NCCl: 22.6

C16H14F3NO3S

CS(=O)(=O)c1cc(/N=C/c2ccccc2)ccc1COC(F)(F)F: 0.0
CS(=O)(=O)c1cc(/N=C\c2ccccc2)ccc1COC(F)(F)F: 3.9